Computed bond dissociation enthalpy by substituent (isolated molecules, 298.15 K, machine-learned potential, ±2 kJ/mol):

{"substituent": "tert-butyl", "molecule": "CC(C)(C)c1cnc(CN)cn1", "product": "CC(C)(C)c1cnc(CN)[c]n1 + [H]", "bond_dissociation_enthalpy_kj_per_mol": 442}
{"substituent": "ethyl", "molecule": "CCc1cnc(CN)cn1", "product": "CCc1cnc(CN)[c]n1 + [H]", "bond_dissociation_enthalpy_kj_per_mol": 444}
{"substituent": "aminomethyl", "molecule": "NCc1cnc(CN)cn1", "product": "NCc1[c]nc(CN)cn1 + [H]", "bond_dissociation_enthalpy_kj_per_mol": 445}
{"substituent": "H", "molecule": "NCc1cnccn1", "product": "NCc1[c]nccn1 + [H]", "bond_dissociation_enthalpy_kj_per_mol": 445}
{"substituent": "methyl", "molecule": "Cc1cnc(CN)cn1", "product": "Cc1cnc(CN)[c]n1 + [H]", "bond_dissociation_enthalpy_kj_per_mol": 446}
{"substituent": "phenyl", "molecule": "NCc1cnc(-c2ccccc2)cn1", "product": "NCc1[c]nc(-c2ccccc2)cn1 + [H]", "bond_dissociation_enthalpy_kj_per_mol": 447}
{"substituent": "amino", "molecule": "NCc1cnc(N)cn1", "product": "NCc1[c]nc(N)cn1 + [H]", "bond_dissociation_enthalpy_kj_per_mol": 447}
{"substituent": "cyclopropyl", "molecule": "NCc1cnc(C2CC2)cn1", "product": "NCc1[c]nc(C2CC2)cn1 + [H]", "bond_dissociation_enthalpy_kj_per_mol": 447}
{"substituent": "methoxycarbonyl", "molecule": "COC(=O)c1cnc(CN)cn1", "product": "COC(=O)c1cnc(CN)[c]n1 + [H]", "bond_dissociation_enthalpy_kj_per_mol": 448}
{"substituent": "formyl", "molecule": "NCc1cnc(C=O)cn1", "product": "NCc1[c]nc(C=O)cn1 + [H]", "bond_dissociation_enthalpy_kj_per_mol": 448}
{"substituent": "bromo", "molecule": "NCc1cnc(Br)cn1", "product": "NCc1[c]nc(Br)cn1 + [H]", "bond_dissociation_enthalpy_kj_per_mol": 450}
{"substituent": "chloro", "molecule": "NCc1cnc(Cl)cn1", "product": "NCc1[c]nc(Cl)cn1 + [H]", "bond_dissociation_enthalpy_kj_per_mol": 450}
{"substituent": "methylthio", "molecule": "CSc1cnc(CN)cn1", "product": "CSc1cnc(CN)[c]n1 + [H]", "bond_dissociation_enthalpy_kj_per_mol": 451}
{"substituent": "trifluoromethyl", "molecule": "NCc1cnc(C(F)(F)F)cn1", "product": "NCc1[c]nc(C(F)(F)F)cn1 + [H]", "bond_dissociation_enthalpy_kj_per_mol": 451}
{"substituent": "mercapto", "molecule": "NCc1cnc(S)cn1", "product": "NCc1[c]nc(S)cn1 + [H]", "bond_dissociation_enthalpy_kj_per_mol": 451}
{"substituent": "acetamido", "molecule": "CC(=O)Nc1cnc(CN)cn1", "product": "CC(=O)Nc1cnc(CN)[c]n1 + [H]", "bond_dissociation_enthalpy_kj_per_mol": 451}
{"substituent": "methoxy", "molecule": "COc1cnc(CN)cn1", "product": "COc1cnc(CN)[c]n1 + [H]", "bond_dissociation_enthalpy_kj_per_mol": 452}
{"substituent": "acetoxy", "molecule": "CC(=O)Oc1cnc(CN)cn1", "product": "CC(=O)Oc1cnc(CN)[c]n1 + [H]", "bond_dissociation_enthalpy_kj_per_mol": 453}
{"substituent": "hydroxymethyl", "molecule": "NCc1cnc(CO)cn1", "product": "NCc1[c]nc(CO)cn1 + [H]", "bond_dissociation_enthalpy_kj_per_mol": 454}
{"substituent": "methylsulfonyl", "molecule": "CS(=O)(=O)c1cnc(CN)cn1", "product": "CS(=O)(=O)c1cnc(CN)[c]n1 + [H]", "bond_dissociation_enthalpy_kj_per_mol": 454}

{"substituent": "H", "molecule": "CCC(Cl)CC(=O)O", "product": "[CH2]C + O=C(O)C[CH]Cl", "bond_dissociation_enthalpy_kj_per_mol": 371}
{"substituent": "2-oxopropyl", "molecule": "CC(=O)CCCC(Cl)CC(=O)O", "product": "[CH2]CCC(C)=O + O=C(O)C[CH]Cl", "bond_dissociation_enthalpy_kj_per_mol": 371}
{"substituent": "formyl", "molecule": "O=CCCC(Cl)CC(=O)O", "product": "[CH2]CC=O + O=C(O)C[CH]Cl", "bond_dissociation_enthalpy_kj_per_mol": 372}
{"substituent": "trifluoromethyl", "molecule": "O=C(O)CC(Cl)CCC(F)(F)F", "product": "O=C(O)C[CH]Cl + [CH2]CC(F)(F)F", "bond_dissociation_enthalpy_kj_per_mol": 374}
{"substituent": "benzyl", "molecule": "O=C(O)CC(Cl)CCCc1ccccc1", "product": "O=C(O)C[CH]Cl + [CH2]CCc1ccccc1", "bond_dissociation_enthalpy_kj_per_mol": 374}
{"substituent": "acetyl", "molecule": "CC(=O)CCC(Cl)CC(=O)O", "product": "[CH2]CC(C)=O + O=C(O)C[CH]Cl", "bond_dissociation_enthalpy_kj_per_mol": 374}
{"substituent": "cyano", "molecule": "N#CCCC(Cl)CC(=O)O", "product": "[CH2]CC#N + O=C(O)C[CH]Cl", "bond_dissociation_enthalpy_kj_per_mol": 375}
{"substituent": "4-chlorophenyl", "molecule": "O=C(O)CC(Cl)CCc1ccc(Cl)cc1", "product": "O=C(O)C[CH]Cl + [CH2]Cc1ccc(Cl)cc1", "bond_dissociation_enthalpy_kj_per_mol": 377}

{"substituent": "methyl", "molecule": "Cc1ccc(ON=O)cc1", "product": "Cc1[c]cc(ON=O)cc1 + [H]", "bond_dissociation_enthalpy_kj_per_mol": 472}
{"substituent": "phenyl", "molecule": "O=NOc1ccc(-c2ccccc2)cc1", "product": "O=NOc1c[c]c(-c2ccccc2)cc1 + [H]", "bond_dissociation_enthalpy_kj_per_mol": 472}
{"substituent": "H", "molecule": "O=NOc1ccccc1 (nitrosooxybenzene)", "product": "O=NOc1c[c]ccc1 + [H]", "bond_dissociation_enthalpy_kj_per_mol": 472}
{"substituent": "hydroxymethyl", "molecule": "O=NOc1ccc(CO)cc1", "product": "O=NOc1c[c]c(CO)cc1 + [H]", "bond_dissociation_enthalpy_kj_per_mol": 472}
{"substituent": "mercapto", "molecule": "O=NOc1ccc(S)cc1", "product": "O=NOc1c[c]c(S)cc1 + [H]", "bond_dissociation_enthalpy_kj_per_mol": 473}
{"substituent": "hydroxy", "molecule": "O=NOc1ccc(O)cc1", "product": "O=NOc1c[c]c(O)cc1 + [H]", "bond_dissociation_enthalpy_kj_per_mol": 475}
{"substituent": "acetoxy", "molecule": "CC(=O)Oc1ccc(ON=O)cc1", "product": "CC(=O)Oc1[c]cc(ON=O)cc1 + [H]", "bond_dissociation_enthalpy_kj_per_mol": 476}
{"substituent": "chloro", "molecule": "O=NOc1ccc(Cl)cc1", "product": "O=NOc1c[c]c(Cl)cc1 + [H]", "bond_dissociation_enthalpy_kj_per_mol": 480}